Reaction thermochemistry (calculated, gas phase, 298.15 K, ±0.6 kcal/mol)

reaction,type,ΔH (kcal/mol),Gibbs energy of reaction (kcal/mol),log10 K
CC1CC(=O)N(C)C1 + ClCl ⇌ CC1CC(=O)N(C)C1Cl + Cl,chlorination of a saturated carbon,-34.1,-33.5,24.5
CC1CC(=O)N(C)C1 + ClCl ⇌ CC1CC(=O)N(CCl)C1 + Cl,chlorination of a saturated carbon,-30.5,-29.8,21.8